# Calculated conformers (gas phase, atoms numbered as in the SMILES, hydrogens last, ±0.1 kcal/mol)

## O=C(O)c1ccc(Cc2ccccc2)s1

conformer: shape | ΔE (kcal/mol)
- 1: O1-C2-O3-H16 0°; O1-C2-C4-C5 -179°; C6-C7-C8-C9 10°; C7-C8-C9-C10 -96° | 0.00
- 2: O1-C2-O3-H16 0°; O1-C2-C4-C5 0°; C6-C7-C8-C9 -4°; C7-C8-C9-C10 -87° | 0.07
- 3: O1-C2-O3-H16 0°; O1-C2-C4-C5 -180°; C6-C7-C8-C9 -129°; C7-C8-C9-C10 -105° | 0.21
- 4: O1-C2-O3-H16 0°; O1-C2-C4-C5 0°; C6-C7-C8-C9 105°; C7-C8-C9-C10 -68° | 0.35
- 5: O1-C2-O3-H16 0°; O1-C2-C4-C5 180°; C6-C7-C8-C9 -69°; C7-C8-C9-C10 -75° | 0.59

## CO/C(Cc1cccs1)=N/COC(F)(F)F

- 1: C1-O2-C3-C4 180°; O2-C3-C4-C5 -122°; C3-C4-C5-C6 -120°; C3-N10-C11-O12 51°; N10-C11-O12-C13 90° | 0.00
- 2: C1-O2-C3-C4 180°; O2-C3-C4-C5 -123°; C3-C4-C5-C6 -123°; C3-N10-C11-O12 53°; N10-C11-O12-C13 164° | 0.19
- 3: C1-O2-C3-C4 176°; O2-C3-C4-C5 -99°; C3-C4-C5-C6 -120°; C3-N10-C11-O12 63°; N10-C11-O12-C13 87° | 0.25
- 4: C1-O2-C3-C4 180°; O2-C3-C4-C5 -109°; C3-C4-C5-C6 -123°; C3-N10-C11-O12 143°; N10-C11-O12-C13 -70° | 0.44
- 5: C1-O2-C3-C4 -176°; O2-C3-C4-C5 86°; C3-C4-C5-C6 -62°; C3-N10-C11-O12 -69°; N10-C11-O12-C13 -92° | 0.76

## CO/C(Cc1cccs1)=N\COC(F)(F)F

- 1: C1-O2-C3-C4 -3°; O2-C3-C4-C5 -77°; C3-C4-C5-C6 -37°; C3-N10-C11-O12 169°; N10-C11-O12-C13 -91° | 0.00
- 2: C1-O2-C3-C4 3°; O2-C3-C4-C5 77°; C3-C4-C5-C6 38°; C3-N10-C11-O12 -174°; N10-C11-O12-C13 91° | 0.01
- 3: C1-O2-C3-C4 -6°; O2-C3-C4-C5 -73°; C3-C4-C5-C6 -34°; C3-N10-C11-O12 178°; N10-C11-O12-C13 92° | 0.30

## CC(=O)c1ccccc1Oc1ccc(C(F)(F)F)cc1

- 1: C1-C2-C4-C5 -165°; C8-C9-O10-C11 70°; C9-O10-C11-C12 -166°; C13-C14-C15-F16 -94° | 0.00
- 2: C1-C2-C4-C5 160°; C8-C9-O10-C11 -66°; C9-O10-C11-C12 -17°; C13-C14-C15-F16 -117° | 0.00
- 3: C1-C2-C4-C5 158°; C8-C9-O10-C11 93°; C9-O10-C11-C12 1°; C13-C14-C15-F16 28° | 0.02
- 4: C1-C2-C4-C5 173°; C8-C9-O10-C11 -74°; C9-O10-C11-C12 -11°; C13-C14-C15-F16 -72° | 0.06
- 5: C1-C2-C4-C5 -159°; C8-C9-O10-C11 -92°; C9-O10-C11-C12 179°; C13-C14-C15-F16 -140° | 0.07

## C[C@H](Br)Cc1nc(Br)ncc1F

- 1: C1-C2-C4-C5 -176°; C2-C4-C5-N6 64° | 0.00
- 2: C1-C2-C4-C5 -66°; C2-C4-C5-N6 -36° | 1.04
- 3: C1-C2-C4-C5 62°; C2-C4-C5-N6 -78° | 1.24
- 4: C1-C2-C4-C5 180°; C2-C4-C5-N6 -113° | 1.36
- 5: C1-C2-C4-C5 59°; C2-C4-C5-N6 94° | 2.62

## C#Cc1cnccc1C(C)C

- 1: C7-C8-C9-C10 -62° | 0.00
- 2: C7-C8-C9-C10 117° | 0.84